Calculated positions (Å) and forces (kcal/mol/Å, ±0.2), distorted molecules. Atoms in the order of the SMILES, hydrogens last

## C#CCCC(=O)CC=C

Energy above the relaxed shape: 50.0 kcal/mol

C1: at (-1.169, -0.853, 3.861); force (8.1, -42.4, 66.7)
C2: at (-1.299, -0.395, 2.755); force (-9.0, -3.6, 24.6)
C3: at (-1.549, 0.246, 1.494); force (25.7, 56.1, 35.3)
C4: at (-0.302, 0.284, 0.758); force (181.8, -8.9, -39.7)
C5: at (-0.227, 0.972, -0.612); force (-47.6, 18.5, 62.6)
O6: at (-1.221, 1.579, -0.857); force (-56.5, 37.3, -37.5)
C7: at (0.898, 0.996, -1.517); force (64.2, -44.7, -8.5)
C8: at (0.811, -0.326, -2.403); force (-73.7, 129.7, 33.0)
C9: at (1.651, -1.245, -2.281); force (106.7, -55.1, 28.9)
H10: at (-1.060, -1.414, 4.884); force (-5.5, 37.4, -64.4)
H11: at (-1.836, 1.327, 1.673); force (-7.8, -32.0, -9.8)
H12: at (-2.184, -0.324, 0.949); force (-62.8, -26.5, -35.2)
H13: at (0.558, 0.887, 1.445); force (-45.0, -41.5, -40.8)
H14: at (0.244, -0.721, 0.371); force (-31.7, 31.7, 46.0)
H15: at (1.815, 1.059, -0.835); force (-16.6, -14.3, -29.5)
H16: at (0.947, 1.855, -2.175); force (-13.4, 5.6, 3.1)
H17: at (-0.094, -0.389, -2.986); force (0.2, 0.5, -6.0)
H18: at (1.603, -2.083, -2.886); force (-0.7, -40.6, -19.2)
H19: at (2.552, -1.105, -1.650); force (-16.4, -7.1, -9.7)

## CCN(C(=O)O)c1ccco1

Energy above the relaxed shape: 24.5 kcal/mol

C1: at (-1.883, -0.873, 1.416); force (22.2, -3.6, 45.5)
C2: at (-1.601, -0.074, 0.233); force (-126.2, -78.0, -127.4)
N3: at (-0.444, -0.360, -0.529); force (40.9, 18.8, 14.4)
C4: at (-0.291, -1.437, -1.351); force (-9.7, -6.4, -0.1)
O5: at (-1.164, -2.234, -1.604); force (1.6, 1.6, 1.3)
O6: at (0.956, -1.516, -1.859); force (-1.0, 3.3, 1.7)
C7: at (0.603, 0.497, -0.213); force (17.7, 0.2, -5.0)
C8: at (1.587, 0.450, 0.717); force (-0.3, -0.4, 0.1)
C9: at (2.326, 1.667, 0.576); force (-1.3, 1.1, -0.7)
C10: at (1.721, 2.357, -0.423); force (1.9, 0.6, 1.4)
O11: at (0.666, 1.663, -0.920); force (-1.0, -1.7, -0.8)
H12: at (-1.796, -1.947, 1.260); force (0.9, 2.6, -5.0)
H13: at (-2.852, -0.667, 1.868); force (1.3, 3.4, -4.5)
H14: at (-1.106, -0.553, 2.109); force (-1.1, -10.3, 18.0)
H15: at (-2.507, -0.481, -0.611); force (47.2, 26.5, 49.1)
H16: at (-1.863, 0.933, 0.225); force (7.3, 42.4, 12.4)
H17: at (0.946, -2.298, -2.421); force (-0.7, 0.2, -0.3)
H18: at (1.761, -0.359, 1.404); force (0.4, 0.2, -0.4)
H19: at (3.183, 1.985, 1.140); force (0.2, 0.1, 0.1)
H20: at (1.911, 3.312, -0.877); force (-0.2, -0.5, 0.1)

## O=[N+]([O-])c1ccc(C#CCF)cc1

Energy above the relaxed shape: 22.7 kcal/mol

O1: at (-1.309, 4.412, 0.231); force (-1.3, 10.0, 37.0)
N2: at (-1.132, 3.667, -0.720); force (42.0, -88.6, 305.1)
O3: at (-1.266, 3.942, -1.751); force (-45.8, 92.9, -358.4)
C4: at (-0.703, 2.292, -0.435); force (4.6, -13.0, 16.8)
C5: at (-0.481, 1.429, -1.497); force (-0.8, 2.6, 0.7)
C6: at (-0.077, 0.132, -1.225); force (0.5, -0.8, -0.1)
C7: at (0.099, -0.290, 0.098); force (-0.3, 0.3, 0.0)
C8: at (0.510, -1.632, 0.366); force (0.4, -1.3, 0.0)
C9: at (0.855, -2.772, 0.567); force (-0.3, 1.4, -0.3)
C10: at (1.268, -4.148, 0.811); force (-0.5, 0.0, 0.4)
F11: at (1.411, -4.831, -0.383); force (0.2, -0.3, -0.3)
C12: at (-0.134, 0.604, 1.149); force (0.2, -0.6, 0.3)
C13: at (-0.537, 1.904, 0.885); force (0.8, -2.4, -0.5)
H14: at (-0.624, 1.778, -2.508); force (0.2, -0.7, -0.3)
H15: at (0.107, -0.562, -2.032); force (-0.2, 0.0, 0.1)
H16: at (2.225, -4.175, 1.330); force (0.2, 0.0, 0.1)
H17: at (0.521, -4.671, 1.408); force (0.2, 0.1, 0.0)
H18: at (0.002, 0.274, 2.168); force (0.1, -0.2, 0.1)
H19: at (-0.722, 2.611, 1.677); force (-0.2, 0.5, -0.5)

## C/N=C(\CC(=O)O)OC

Energy above the relaxed shape: 136.5 kcal/mol

C1: at (0.446, -1.081, 1.746); force (51.6, -144.9, -64.9)
N2: at (0.920, -0.328, 0.625); force (179.3, -124.6, 142.8)
C3: at (0.401, 0.516, 0.042); force (-232.7, 48.6, -50.5)
C4: at (-1.151, 0.498, -0.025); force (68.3, 250.7, 136.7)
C5: at (-1.733, -0.491, -0.590); force (-190.0, -239.9, -250.5)
O6: at (-1.456, -1.539, -1.288); force (21.4, 83.8, 90.9)
O7: at (-3.225, -0.182, -0.932); force (48.8, -43.2, 14.0)
O8: at (0.678, 1.329, -0.857); force (149.7, 51.6, -102.1)
C9: at (2.232, 1.229, -1.109); force (-8.4, 95.8, -17.8)
H10: at (-0.020, -0.619, 2.567); force (-17.3, 19.0, 14.8)
H11: at (1.380, -1.895, 2.205); force (-57.0, 66.8, -26.8)
H12: at (-0.147, -1.928, 1.145); force (6.3, 35.6, 48.2)
H13: at (-1.459, 0.538, 1.056); force (-5.8, 2.1, -18.6)
H14: at (-1.534, 1.626, -0.486); force (15.6, -79.8, 27.8)
H15: at (-3.440, -1.042, -1.442); force (12.9, 47.4, 28.3)
H16: at (2.471, 2.163, -1.858); force (-18.4, -60.4, 40.4)
H17: at (2.675, 1.487, -0.138); force (-2.8, -4.6, -8.9)
H18: at (2.666, 0.294, -1.454); force (-21.6, -3.8, -3.6)

## O=C(O)C(CCl)C(=O)O

Energy above the relaxed shape: 5.6 kcal/mol

O1: at (2.246, 0.866, -0.928); force (1.2, 0.1, -0.7)
C2: at (1.561, -0.029, -0.518); force (-0.9, 2.4, 0.6)
O3: at (1.877, -1.305, -0.687); force (0.2, -0.6, -0.1)
C4: at (0.282, 0.314, 0.265); force (9.8, -1.3, -5.9)
C5: at (-0.540, 1.323, -0.526); force (0.9, 0.8, -0.2)
Cl6: at (-1.278, 0.538, -1.946); force (-0.2, -0.2, -0.3)
C7: at (-0.571, -0.845, 0.722); force (28.4, 15.7, -16.3)
O8: at (-0.329, -2.018, 0.552); force (-9.1, -1.6, 5.5)
O9: at (-1.603, -0.348, 1.356); force (-64.1, -79.6, 34.7)
H10: at (1.171, -1.863, -0.310); force (0.2, 0.0, -0.1)
H11: at (0.622, 0.827, 1.170); force (0.1, -0.5, -0.3)
H12: at (0.112, 2.110, -0.887); force (-0.1, -0.2, -0.1)
H13: at (-1.347, 1.728, 0.073); force (0.3, 0.1, -0.4)
H14: at (-2.153, -1.213, 1.637); force (33.3, 64.8, -16.4)

## C=CC/C(C)=C\COC

Energy above the relaxed shape: 98.7 kcal/mol

C1: at (-0.600, 2.658, -0.214); force (334.6, 84.9, 66.7)
C2: at (0.711, 2.227, 0.432); force (-145.3, -17.2, -100.0)
C3: at (0.937, 0.722, 0.586); force (18.1, 37.1, 63.9)
C4: at (-0.267, -0.153, 0.856); force (-11.1, 16.7, -3.6)
C5: at (-0.887, -0.185, 2.274); force (56.9, 100.3, -6.9)
C6: at (-0.899, -0.705, -0.171); force (-43.9, -25.9, 18.1)
C7: at (-0.590, -0.795, -1.589); force (5.7, 52.4, -46.5)
O8: at (-0.297, -2.134, -1.990); force (-34.8, 31.6, -9.3)
C9: at (0.868, -2.497, -1.439); force (110.7, -22.5, -180.9)
H10: at (-1.416, 2.271, -0.141); force (-209.8, -113.1, 16.2)
H11: at (-0.493, 3.702, -0.312); force (-14.4, 26.2, -17.9)
H12: at (1.535, 2.846, 0.129); force (8.9, 5.5, 13.5)
H13: at (1.617, 0.463, -0.183); force (2.6, -19.4, -28.1)
H14: at (1.631, 0.733, 1.434); force (-2.2, -15.6, 10.5)
H15: at (0.030, -0.296, 2.909); force (-29.4, -28.9, 5.1)
H16: at (-0.931, 1.018, 2.544); force (-18.6, -61.0, -16.2)
H17: at (-1.862, -0.691, 2.434); force (27.1, 3.5, -0.2)
H18: at (-1.817, -1.235, 0.060); force (-2.2, -3.9, 5.3)
H19: at (-1.443, -0.365, -2.263); force (31.7, -25.9, 28.9)
H20: at (0.289, -0.100, -1.760); force (-13.7, -21.2, -8.8)
H21: at (1.136, -3.520, -1.678); force (-12.9, -10.0, -12.3)
H22: at (0.988, -2.491, -0.504); force (5.8, 22.4, 176.9)
H23: at (1.909, -1.953, -1.923); force (-63.7, -16.0, 25.8)

## CC(=O)NCOCOc1ccccc1

Energy above the relaxed shape: 24.1 kcal/mol

C1: at (-0.747, -2.421, 0.452); force (-56.2, 8.2, -0.3)
C2: at (0.123, -1.737, 1.458); force (-29.9, -36.9, -10.5)
O3: at (-0.134, -1.657, 2.621); force (-15.4, 8.2, 47.1)
N4: at (1.255, -1.301, 0.949); force (81.0, 36.1, -46.2)
C5: at (2.115, -0.395, 1.675); force (-60.9, 4.4, 21.5)
O6: at (1.560, 0.939, 1.727); force (19.9, -13.0, -21.2)
C7: at (1.956, 1.642, 0.581); force (-55.4, 29.4, -1.5)
O8: at (1.489, 1.121, -0.662); force (8.7, -15.5, 5.4)
C9: at (0.111, 1.018, -0.922); force (85.5, 6.7, 2.3)
C10: at (-0.836, 1.288, -0.007); force (-38.0, 25.2, 56.7)
C11: at (-2.175, 1.182, -0.385); force (14.3, -1.9, 15.2)
C12: at (-2.536, 0.751, -1.642); force (-30.4, 14.6, 20.8)
C13: at (-1.523, 0.470, -2.501); force (21.1, -16.0, -77.6)
C14: at (-0.146, 0.617, -2.198); force (-125.9, 6.2, 46.2)
H15: at (-1.621, -2.954, 0.937); force (24.6, 20.7, -7.1)
H16: at (-0.225, -3.187, -0.091); force (9.6, -0.2, -12.8)
H17: at (-1.169, -1.604, -0.214); force (11.6, -27.3, 9.5)
H18: at (1.390, -1.289, -0.063); force (-8.1, -2.1, 15.2)
H19: at (2.134, -0.722, 2.683); force (-3.4, -5.9, 22.1)
H20: at (3.101, -0.372, 1.344); force (35.0, -0.8, -27.5)
H21: at (3.015, 1.765, 0.552); force (18.7, -8.7, -11.8)
H22: at (1.496, 2.639, 0.626); force (4.1, -2.5, 13.2)
H23: at (-0.602, 1.634, 1.036); force (-2.9, -13.2, -31.1)
H24: at (-2.904, 1.395, 0.355); force (-14.7, 5.3, 10.3)
H25: at (-3.613, 0.742, -1.883); force (20.0, -7.0, -4.3)
H26: at (-1.822, 0.165, -3.551); force (14.2, 6.1, 29.9)
H27: at (0.536, 0.354, -2.860); force (73.1, -20.4, -63.5)

## C#CC1=C[C@H](CN)C1

Energy above the relaxed shape: 48.5 kcal/mol

C1: at (-3.050, -0.624, -2.310); force (-178.2, -20.5, -152.5)
C2: at (-2.192, -0.619, -1.554); force (114.2, 9.2, 129.6)
C3: at (-1.240, -0.469, -0.524); force (14.3, 4.2, -60.3)
C4: at (-1.175, -0.085, 0.734); force (-6.0, -0.9, 64.5)
C5: at (0.369, -0.188, 0.719); force (19.4, -39.0, 125.1)
C6: at (1.100, 1.078, 1.114); force (30.2, -41.5, 69.8)
N7: at (2.570, 0.937, 1.042); force (3.2, 32.1, -82.9)
C8: at (0.254, -0.523, -0.688); force (20.2, -90.7, -71.6)
H9: at (-3.937, -0.795, -2.989); force (43.2, 11.9, 28.1)
H10: at (-1.952, 0.139, 1.520); force (24.4, -5.2, -23.0)
H11: at (0.905, -1.164, 1.476); force (-41.4, 62.9, -50.0)
H12: at (0.838, 1.840, 0.426); force (-10.9, 27.0, -2.4)
H13: at (0.896, 1.276, 2.282); force (0.7, 2.3, -65.5)
H14: at (2.958, 0.172, 1.478); force (6.3, -46.6, 54.2)
H15: at (2.873, 0.618, 0.074); force (-20.2, 28.1, 22.2)
H16: at (0.651, -1.571, -1.080); force (-19.0, 38.3, 28.8)
H17: at (0.766, 0.099, -1.381); force (-0.5, 28.5, -14.1)